Isomers (computed, gas phase, 298.15 K, ±0.3 kcal/mol)

**C12H20FN7O2**

isomer,ΔH relative to the lowest isomer listed (kcal/mol)
C[C@@H]([C@@H]1C[C@@H]2[C@@H]1NN[C@H]2F)C(C)(C)Oc1nnn(/C=N/O)n1,30.4
C[C@@H]([C@@H]1C[C@H]2[C@@H]1NN[C@H]2F)C(C)(C)Oc1nnn(/C=N/O)n1,5.3
C[C@@H]([C@@H]1C[C@@H]2[C@H]1NN[C@H]2F)C(C)(C)Oc1nnn(/C=N/O)n1,0.0

**C20H25ClO2S**

isomer,ΔH relative to the lowest isomer listed (kcal/mol)
CS(=O)(=O)[C@@H]1CCC[C@@H](Cl)[C@@H]1C#CC1CCc2ccccc2CC1,2.1
CS(=O)(=O)[C@@H]1CCC[C@@H](Cl)[C@H]1C#CC1CCc2ccccc2CC1,1.5
CS(=O)(=O)[C@@H]1CCC[C@H](Cl)[C@@H]1C#CC1CCc2ccccc2CC1,0.2
CS(=O)(=O)[C@@H]1CCC[C@H](Cl)[C@H]1C#CC1CCc2ccccc2CC1,0.0

**C16H25N5OS**

isomer,ΔH relative to the lowest isomer listed (kcal/mol)
CC(=O)NC#C[C@H]1[C@@H](SCn2ncnn2)CCC[C@@H]1C(C)(C)C,4.3
CC(=O)NC#C[C@@H]1[C@@H](SCn2ncnn2)CCC[C@H]1C(C)(C)C,3.5
CC(=O)NC#C[C@@H]1[C@@H](SCn2ncnn2)CCC[C@@H]1C(C)(C)C,1.2
CC(=O)NC#C[C@@H]1[C@H](SCn2ncnn2)CCC[C@@H]1C(C)(C)C,0.0